## Computed conformers of CSCC=C=C[Si](C)(C)C (gas phase, atoms numbered as in the SMILES, hydrogens last, from a machine-learned potential, ±0.4 kJ/mol)

conformer: shape, ΔE (kJ/mol)
1: C1-S2-C3-C4 66°; S2-C3-C4-C5 -110°; C5-C6-Si7-C8 -118°, 0.0
2: C1-S2-C3-C4 65°; S2-C3-C4-C5 -115°; C5-C6-Si7-C8 1°, 0.0
3: C1-S2-C3-C4 -66°; S2-C3-C4-C5 112°; C5-C6-Si7-C8 -175°, 2.9
4: C1-S2-C3-C4 -169°; S2-C3-C4-C5 -115°; C5-C6-Si7-C8 6°, 6.9
5: C1-S2-C3-C4 172°; S2-C3-C4-C5 107°; C5-C6-Si7-C8 -58°, 7.3